Computed conformers (isolated molecules, atoms numbered as in the SMILES, hydrogens last, machine-learned potential, ±0.1 kcal/mol)

C=C[C@H](C)O/C=C/[Si](C)(C)C:

conformer: shape | relative energy (kcal/mol)
- 1: C1-C2-C3-C4 113°; C2-C3-O5-C6 -80°; C3-O5-C6-C7 5°; C6-C7-Si8-C9 1° | 0.00
- 2: C1-C2-C3-C4 121°; C2-C3-O5-C6 -158°; C3-O5-C6-C7 0°; C6-C7-Si8-C9 -120° | 0.57
- 3: C1-C2-C3-C4 -119°; C2-C3-O5-C6 -69°; C3-O5-C6-C7 177°; C6-C7-Si8-C9 -1° | 0.64
- 4: C1-C2-C3-C4 -114°; C2-C3-O5-C6 -158°; C3-O5-C6-C7 0°; C6-C7-Si8-C9 1° | 0.67
- 5: C1-C2-C3-C4 122°; C2-C3-O5-C6 -159°; C3-O5-C6-C7 -168°; C6-C7-Si8-C9 119° | 1.54

C=C[C@H](C)O/C=C\[Si](C)(C)C:

- 1: C1-C2-C3-C4 114°; C2-C3-O5-C6 -76°; C3-O5-C6-C7 172°; C6-C7-Si8-C9 62° | 0.00
- 2: C1-C2-C3-C4 -118°; C2-C3-O5-C6 -69°; C3-O5-C6-C7 169°; C6-C7-Si8-C9 -58° | 0.31
- 3: C1-C2-C3-C4 -118°; C2-C3-O5-C6 -68°; C3-O5-C6-C7 -178°; C6-C7-Si8-C9 180° | 0.34
- 4: C1-C2-C3-C4 -112°; C2-C3-O5-C6 -163°; C3-O5-C6-C7 -159°; C6-C7-Si8-C9 177° | 1.28
- 5: C1-C2-C3-C4 -9°; C2-C3-O5-C6 -158°; C3-O5-C6-C7 -163°; C6-C7-Si8-C9 -62° | 1.41

CSCNC[C@H]1[C@H](NN)[C@H](/C=N/O)C[C@@H]1OC(F)(F)F:

- 1: C1-S2-C3-N4 68°; S2-C3-N4-C5 65°; C3-N4-C5-C6 -164°; N4-C5-C6-C7 70°; C6-C7-N8-N9 -178° | 0.00
- 2: C1-S2-C3-N4 165°; S2-C3-N4-C5 176°; C3-N4-C5-C6 180°; N4-C5-C6-C7 67°; C6-C7-N8-N9 175°; hydrogen bond N8-H···N4 2.23 Å | 0.28
- 3: C1-S2-C3-N4 178°; S2-C3-N4-C5 64°; C3-N4-C5-C6 178°; N4-C5-C6-C7 73°; C6-C7-N8-N9 -179° | 0.37
- 4: C1-S2-C3-N4 59°; S2-C3-N4-C5 71°; C3-N4-C5-C6 -171°; N4-C5-C6-C7 89°; C6-C7-N8-N9 -50°; hydrogen bond N9-H···N4 2.27 Å | 1.44
- 5: C1-S2-C3-N4 78°; S2-C3-N4-C5 -173°; C3-N4-C5-C6 -161°; N4-C5-C6-C7 -54°; C6-C7-N8-N9 170° | 1.59